**Geometry, calculated (gas phase, Å, at the energy minimum)**

20
C6H11FOSi
C -2.95 -0.06 0.07
H -1.07 0.30 1.14
C 1.26 1.61 0.46
C -1.46 -0.04 0.19
H 1.05 -2.80 0.65
H -1.05 -0.74 -1.74
H 1.90 1.91 2.44
H 1.55 3.43 1.43
C 0.85 -0.41 -0.68
F -3.36 -0.49 -1.18
O 1.32 0.25 0.50
H 1.02 -2.92 -1.76
H -3.36 0.94 0.23
Si 1.53 -2.17 -0.59
H 0.94 2.03 -0.48
C 1.59 2.36 1.51
H 1.28 0.08 -1.57
H 3.00 -2.14 -0.62
H -3.39 -0.73 0.81
C -0.64 -0.40 -0.80
SMILES: C=CO[C@@H]([SiH3])/C=C/CF